Conformers, calculated (gas phase, atoms numbered as in the SMILES, hydrogens last, machine-learned potential, ±0.1 kcal/mol)

**CN(C)[C@H](O)[C@H](O)CS**

| conformer | shape | ΔE (kcal/mol) |
| --- | --- | --- |
| 1 | C1-N2-C4-O5 -73°; N2-C4-O5-H17 -172°; N2-C4-C6-O7 -42°; C4-C6-O7-H19 24°; C4-C6-C8-S9 -66°; hydrogen bond O7-H···N2 2.02 Å | 0.00 |
| 2 | C1-N2-C4-O5 -75°; N2-C4-O5-H17 77°; N2-C4-C6-O7 -47°; C4-C6-O7-H19 30°; C4-C6-C8-S9 -177°; hydrogen bond O7-H···N2 2.10 Å | 0.41 |
| 3 | C1-N2-C4-O5 -68°; N2-C4-O5-H17 -91°; N2-C4-C6-O7 81°; C4-C6-O7-H19 -179°; C4-C6-C8-S9 180°; hydrogen bond O5-H···O7 2.11 Å | 0.94 |
| 4 | C1-N2-C4-O5 76°; N2-C4-O5-H17 37°; N2-C4-C6-O7 -61°; C4-C6-O7-H19 -77°; C4-C6-C8-S9 66° | 1.48 |
| 5 | C1-N2-C4-O5 75°; N2-C4-O5-H17 39°; N2-C4-C6-O7 -59°; C4-C6-O7-H19 -180°; C4-C6-C8-S9 174° | 1.85 |

**CN(C)[C@H](O)[C@H](O)Cc1ccc(F)cc1**

| conformer | shape | ΔE (kcal/mol) |
| --- | --- | --- |
| 1 | C1-N2-C4-O5 -74°; N2-C4-O5-H23 139°; N2-C4-C6-O7 -54°; C4-C6-O7-H25 35°; C4-C6-C8-C9 45°; hydrogen bond O7-H···N2 2.17 Å | 0.00 |
| 2 | C1-N2-C4-O5 51°; N2-C4-O5-H23 75°; N2-C4-C6-O7 -46°; C4-C6-O7-H25 29°; C4-C6-C8-C9 -175°; hydrogen bond O7-H···N2 2.08 Å | 0.45 |
| 3 | C1-N2-C4-O5 57°; N2-C4-O5-H23 -76°; N2-C4-C6-O7 -44°; C4-C6-O7-H25 26°; C4-C6-C8-C9 -169°; hydrogen bond O7-H···N2 2.06 Å | 0.62 |
| 4 | C1-N2-C4-O5 -69°; N2-C4-O5-H23 -102°; N2-C4-C6-O7 -48°; C4-C6-O7-H25 29°; C4-C6-C8-C9 -78°; hydrogen bond O7-H···N2 2.08 Å | 1.14 |
| 5 | C1-N2-C4-O5 -67°; N2-C4-O5-H23 -91°; N2-C4-C6-O7 81°; C4-C6-O7-H25 169°; C4-C6-C8-C9 -175°; hydrogen bond O5-H···O7 2.11 Å | 1.24 |

**CN(C)[C@H](O)[C@@H](O)Cc1ccc([N+](=O)[O-])cc1**

| conformer | shape | ΔE (kcal/mol) |
| --- | --- | --- |
| 1 | C1-N2-C4-O5 -73°; N2-C4-O5-H25 81°; N2-C4-C6-O7 -177°; C4-C6-O7-H27 -48°; C4-C6-C8-C9 -53°; hydrogen bond O7-H···O5 2.18 Å | 0.00 |
| 2 | C1-N2-C4-O5 59°; N2-C4-O5-H25 -62°; N2-C4-C6-O7 -176°; C4-C6-O7-H27 -38°; C4-C6-C8-C9 -52°; hydrogen bond O7-H···O5 2.19 Å | 0.98 |
| 3 | C1-N2-C4-O5 58°; N2-C4-O5-H25 -171°; N2-C4-C6-O7 -178°; C4-C6-O7-H27 -173°; C4-C6-C8-C9 -179°; hydrogen bond O5-H···O7 2.19 Å | 1.01 |
| 4 | C1-N2-C4-O5 -64°; N2-C4-O5-H25 -90°; N2-C4-C6-O7 87°; C4-C6-O7-H27 170°; C4-C6-C8-C9 -177°; hydrogen bond O5-H···O7 2.05 Å | 2.00 |
| 5 | C1-N2-C4-O5 62°; N2-C4-O5-H25 -60°; N2-C4-C6-O7 -177°; C4-C6-O7-H27 -42°; C4-C6-C8-C9 174°; hydrogen bond O7-H···O5 2.18 Å | 2.07 |